# Electron affinities of radicals (calculated, isolated molecules, 298.15 K, machine-learned potential, ±0.5 kcal/mol)

radical	anion	electron affinity (kcal/mol)
CC(=O)CC(=O)C(=O)[C]1CC1	CC(=O)CC(=O)C(=O)[C-]1CC1	56.0
[CH2]C(=O)CC(=O)C(=O)C1CC1	[CH2-]C(=O)CC(=O)C(=O)C1CC1	56.2
CC(=O)[CH]C(=O)C(=O)C1CC1	CC(=O)[CH-]C(=O)C(=O)C1CC1	73.1
CC(=O)[CH]C(=O)C(=O)Br	CC(=O)[CH-]C(=O)C(=O)Br	84.9